## Bond strengths (calculated, gas phase, 298.15 K, machine-learned potential, ±0.5 kcal/mol)

### NC1C(F)CC1NO

{"bond": "C-F", "radicals_formed": "NC1[CH]CC1NO + fluorine atom, [F]", "bond_dissociation_enthalpy_kcal_per_mol": 117.0}
{"bond": "C-H", "radicals_formed": "NC1C(F)[CH]C1NO + hydrogen atom, [H]", "bond_dissociation_enthalpy_kcal_per_mol": 103.0}
{"bond": "C-H", "radicals_formed": "NC1[C](F)CC1NO + hydrogen atom, [H]", "bond_dissociation_enthalpy_kcal_per_mol": 101.2}
{"bond": "N-H", "radicals_formed": "[NH]C1C(F)CC1NO + hydrogen atom, [H]", "bond_dissociation_enthalpy_kcal_per_mol": 100.8}
{"bond": "C-H", "radicals_formed": "NC1[C](NO)CC1F + hydrogen atom, [H]", "bond_dissociation_enthalpy_kcal_per_mol": 96.4}
{"bond": "C-H", "radicals_formed": "N[C]1C(F)CC1NO + hydrogen atom, [H]", "bond_dissociation_enthalpy_kcal_per_mol": 91.8}
{"bond": "C-N", "radicals_formed": "amino radical, [NH2] + ONC1[CH]C(F)C1", "bond_dissociation_enthalpy_kcal_per_mol": 91.5}
{"bond": "N-H", "radicals_formed": "NC1C(F)CC1[N]O + hydrogen atom, [H]", "bond_dissociation_enthalpy_kcal_per_mol": 81.9}
{"bond": "O-H", "radicals_formed": "NC1C(F)CC1N[O] + hydrogen atom, [H]", "bond_dissociation_enthalpy_kcal_per_mol": 75.8}
{"bond": "C-N", "radicals_formed": "NC1[CH]CC1F + [NH]O", "bond_dissociation_enthalpy_kcal_per_mol": 74.1}
{"bond": "N-O", "radicals_formed": "[NH]C1CC(F)C1N + hydroxyl radical, [OH]", "bond_dissociation_enthalpy_kcal_per_mol": 63.2}

### NC1CC(C(=O)O)CN1

{"bond": "C-O", "radicals_formed": "NC1CC([C]=O)CN1 + hydroxyl radical, [OH]", "bond_dissociation_enthalpy_kcal_per_mol": 110.6}
{"bond": "O-H", "radicals_formed": "NC1CC(C([O])=O)CN1 + hydrogen atom, [H]", "bond_dissociation_enthalpy_kcal_per_mol": 110.4}
{"bond": "N-H", "radicals_formed": "[NH]C1CC(C(=O)O)CN1 + hydrogen atom, [H]", "bond_dissociation_enthalpy_kcal_per_mol": 103.4}
{"bond": "C-H", "radicals_formed": "NC1[CH]C(C(=O)O)CN1 + hydrogen atom, [H]", "bond_dissociation_enthalpy_kcal_per_mol": 100.6}
{"bond": "N-H", "radicals_formed": "NC1CC(C(=O)O)C[N]1 + hydrogen atom, [H]", "bond_dissociation_enthalpy_kcal_per_mol": 95.1}
{"bond": "C-H", "radicals_formed": "N[C]1CC(C(=O)O)CN1 + hydrogen atom, [H]", "bond_dissociation_enthalpy_kcal_per_mol": 93.0}
{"bond": "C-C", "radicals_formed": "NC1C[CH]CN1 + O=[C]O", "bond_dissociation_enthalpy_kcal_per_mol": 92.5}
{"bond": "C-H", "radicals_formed": "NC1CC(C(=O)O)[CH]N1 + hydrogen atom, [H]", "bond_dissociation_enthalpy_kcal_per_mol": 91.6}
{"bond": "C-H", "radicals_formed": "NC1C[C](C(=O)O)CN1 + hydrogen atom, [H]", "bond_dissociation_enthalpy_kcal_per_mol": 91.0}
{"bond": "C-N", "radicals_formed": "amino radical, [NH2] + O=C(O)C1C[CH]NC1", "bond_dissociation_enthalpy_kcal_per_mol": 84.0}